Vibrations (calculated, gas phase, harmonic):

**C/N=C(\CCF)c1ccccc1, C10H12FN**

Frequencies (harmonic, cm-1): 27, 59, 82, 106, 139, 174, 210, 267, 321, 364, 401, 411, 460, 496, 622, 628, 665, 705, 765, 786, 822, 862, 944, 964, 997, 1014, 1018, 1049, 1060, 1069, 1078, 1101, 1111, 1114, 1161, 1174, 1203, 1231, 1294, 1317, 1328, 1337, 1356, 1426, 1436, 1480, 1488, 1510, 1529, 1531, 1538, 1626, 1649, 1685, 3017, 3060, 3081, 3087, 3110, 3130, 3137, 3182, 3191, 3201, 3209, 3220
Zero-point energy: 525.3 kJ/mol
Entropy at 298.15 K (vibrations below 60 cm^-1 counted as 60): 446.5 J/(mol K)
Rotational constants (GHz): 1.429, 0.594, 0.436

**C/N=C(/CCF)c1ccncc1, C9H11FN2**

Frequencies (harmonic, cm-1): 33, 64, 79, 108, 127, 162, 204, 259, 283, 287, 378, 380, 457, 554, 603, 664, 678, 761, 772, 797, 836, 890, 982, 993, 1005, 1007, 1062, 1074, 1085, 1092, 1107, 1109, 1132, 1183, 1231, 1241, 1248, 1263, 1312, 1351, 1361, 1434, 1440, 1442, 1480, 1494, 1512, 1523, 1528, 1596, 1643, 1712, 3027, 3038, 3074, 3088, 3102, 3120, 3147, 3174, 3176, 3195, 3197
Zero-point energy: 492.6 kJ/mol
Entropy at 298.15 K (vibrations below 60 cm^-1 counted as 60): 449.5 J/(mol K)
Rotational constants (GHz): 1.636, 0.508, 0.431

**C/N=C(\CCF)c1ccncc1, C9H11FN2**

Frequencies (harmonic, cm-1): 24, 62, 94, 109, 122, 173, 216, 272, 335, 372, 386, 426, 455, 508, 609, 668, 677, 730, 756, 834, 876, 892, 958, 984, 1000, 1009, 1011, 1069, 1086, 1087, 1097, 1114, 1126, 1165, 1224, 1242, 1260, 1275, 1328, 1353, 1372, 1424, 1433, 1440, 1482, 1507, 1522, 1524, 1531, 1600, 1642, 1694, 3023, 3062, 3071, 3096, 3116, 3132, 3139, 3172, 3179, 3205, 3224
Zero-point energy: 493.9 kJ/mol
Entropy at 298.15 K (vibrations below 60 cm^-1 counted as 60): 442.9 J/(mol K)
Rotational constants (GHz): 1.647, 0.593, 0.494

**C/N=C(\CCN)C(=O)OC, C6H12N2O2**

Frequencies (harmonic, cm-1): 28, 66, 104, 111, 134, 164, 170, 199, 249, 270, 307, 361, 402, 423, 501, 581, 653, 784, 824, 862, 898, 928, 970, 1040, 1075, 1094, 1115, 1151, 1171, 1182, 1185, 1220, 1254, 1338, 1359, 1374, 1422, 1435, 1473, 1481, 1497, 1500, 1507, 1525, 1526, 1662, 1704, 1764, 3017, 3028, 3064, 3076, 3092, 3102, 3136, 3141, 3145, 3181, 3494, 3582
Zero-point energy: 491.1 kJ/mol
Entropy at 298.15 K (vibrations below 60 cm^-1 counted as 60): 447.4 J/(mol K)
Rotational constants (GHz): 1.860, 0.912, 0.729

**C/N=C(/CCN)C(N)=O, C5H11N3O**

Frequencies (harmonic, cm-1): 59, 60, 110, 174, 187, 209, 242, 274, 314, 318, 452, 465, 501, 532, 680, 701, 730, 792, 860, 919, 946, 1003, 1070, 1094, 1120, 1138, 1150, 1172, 1232, 1273, 1305, 1372, 1386, 1429, 1447, 1477, 1490, 1512, 1532, 1632, 1656, 1720, 1752, 3023, 3027, 3048, 3072, 3105, 3108, 3119, 3476, 3497, 3584, 3676
Zero-point energy: 449.9 kJ/mol
Entropy at 298.15 K (vibrations below 60 cm^-1 counted as 60): 416.1 J/(mol K)
Rotational constants (GHz): 2.082, 1.308, 1.086

**C/N=C(\CCN)C(N)=O, C5H11N3O**

Frequencies (harmonic, cm-1): 51, 72, 106, 117, 180, 230, 235, 267, 314, 340, 416, 423, 493, 566, 596, 657, 726, 780, 866, 899, 930, 993, 1070, 1098, 1104, 1115, 1155, 1171, 1195, 1265, 1344, 1363, 1406, 1424, 1436, 1472, 1502, 1522, 1524, 1591, 1662, 1702, 1760, 3030, 3031, 3074, 3094, 3105, 3134, 3141, 3494, 3580, 3590, 3740
Zero-point energy: 449.5 kJ/mol
Entropy at 298.15 K (vibrations below 60 cm^-1 counted as 60): 420.0 J/(mol K)
Rotational constants (GHz): 1.928, 1.385, 0.973